# Computed bond lengths and angles (isolated molecules, atoms numbered as in the SMILES, hydrogens last)

## C=C[C@@H](S/C=C\C(F)F)C(N)=O

{"bond": "C1=C2", "length_angstrom": 1.331}
{"bond": "C2-C3", "length_angstrom": 1.492}
{"bond": "C3-S4", "length_angstrom": 1.834}
{"bond": "S4-C5", "length_angstrom": 1.752}
{"bond": "C5=C6", "length_angstrom": 1.336}
{"bond": "C6-C7", "length_angstrom": 1.486}
{"bond": "C7-F8", "length_angstrom": 1.360}
{"bond": "C7-F9", "length_angstrom": 1.365}
{"bond": "C3-C10", "length_angstrom": 1.523}
{"bond": "C10-N11", "length_angstrom": 1.358}
{"bond": "C10=O12", "length_angstrom": 1.216}

{"angle": "C1-C2-C3", "value_degrees": 123.0}
{"angle": "C2-C3-S4", "value_degrees": 112.4}
{"angle": "C2-C3-C10", "value_degrees": 112.2}
{"angle": "S4-C3-C10", "value_degrees": 108.2}
{"angle": "C3-S4-C5", "value_degrees": 100.6}
{"angle": "S4-C5-C6", "value_degrees": 123.4}
{"angle": "C5-C6-C7", "value_degrees": 123.9}
{"angle": "C6-C7-F8", "value_degrees": 109.5}
{"angle": "C6-C7-F9", "value_degrees": 110.9}
{"angle": "F8-C7-F9", "value_degrees": 106.5}
{"angle": "C3-C10-N11", "value_degrees": 115.3}
{"angle": "C3-C10-O12", "value_degrees": 121.8}
{"angle": "N11-C10-O12", "value_degrees": 123.0}

## C=C[C@@H](S/C=C/C(F)F)S(C)(=O)=O

{"bond": "C1=C2", "length_angstrom": 1.331}
{"bond": "C2-C3", "length_angstrom": 1.500}
{"bond": "C3-S4", "length_angstrom": 1.805}
{"bond": "S4-C5", "length_angstrom": 1.753}
{"bond": "C5=C6", "length_angstrom": 1.332}
{"bond": "C6-C7", "length_angstrom": 1.491}
{"bond": "C7-F8", "length_angstrom": 1.363}
{"bond": "C7-F9", "length_angstrom": 1.353}
{"bond": "C3-S10", "length_angstrom": 1.813}
{"bond": "S10-C11", "length_angstrom": 1.764}
{"bond": "S10=O12", "length_angstrom": 1.434}
{"bond": "S10=O13", "length_angstrom": 1.434}

{"angle": "C1-C2-C3", "value_degrees": 125.7}
{"angle": "C2-C3-S4", "value_degrees": 112.9}
{"angle": "C2-C3-S10", "value_degrees": 109.5}
{"angle": "S4-C3-S10", "value_degrees": 112.6}
{"angle": "C3-S4-C5", "value_degrees": 101.2}
{"angle": "S4-C5-C6", "value_degrees": 120.4}
{"angle": "C5-C6-C7", "value_degrees": 122.5}
{"angle": "C6-C7-F8", "value_degrees": 109.6}
{"angle": "C6-C7-F9", "value_degrees": 111.5}
{"angle": "F8-C7-F9", "value_degrees": 107.4}
{"angle": "C3-S10-C11", "value_degrees": 104.7}
{"angle": "C3-S10-O12", "value_degrees": 107.8}
{"angle": "C3-S10-O13", "value_degrees": 106.5}
{"angle": "C11-S10-O12", "value_degrees": 108.6}

## C=C[C@@H](S/C=C\C(F)F)S(C)(=O)=O

{"bond": "C1=C2", "length_angstrom": 1.331}
{"bond": "C2-C3", "length_angstrom": 1.497}
{"bond": "C3-S4", "length_angstrom": 1.811}
{"bond": "S4-C5", "length_angstrom": 1.755}
{"bond": "C5=C6", "length_angstrom": 1.335}
{"bond": "C6-C7", "length_angstrom": 1.487}
{"bond": "C7-F8", "length_angstrom": 1.359}
{"bond": "C7-F9", "length_angstrom": 1.364}
{"bond": "C3-S10", "length_angstrom": 1.814}
{"bond": "S10-C11", "length_angstrom": 1.764}
{"bond": "S10=O12", "length_angstrom": 1.432}
{"bond": "S10=O13", "length_angstrom": 1.435}

{"angle": "C1-C2-C3", "value_degrees": 123.0}
{"angle": "C2-C3-S4", "value_degrees": 108.2}
{"angle": "C2-C3-S10", "value_degrees": 111.5}
{"angle": "S4-C3-S10", "value_degrees": 113.1}
{"angle": "C3-S4-C5", "value_degrees": 102.0}
{"angle": "S4-C5-C6", "value_degrees": 122.7}
{"angle": "C5-C6-C7", "value_degrees": 124.3}
{"angle": "C6-C7-F8", "value_degrees": 109.4}
{"angle": "C6-C7-F9", "value_degrees": 110.8}
{"angle": "F8-C7-F9", "value_degrees": 106.6}
{"angle": "C3-S10-C11", "value_degrees": 104.4}
{"angle": "C3-S10-O12", "value_degrees": 106.7}
{"angle": "C3-S10-O13", "value_degrees": 107.8}
{"angle": "C11-S10-O12", "value_degrees": 108.9}

## C=C[C@@H](S/C=C\C(N)=O)C(=C)C

{"bond": "C1=C2", "length_angstrom": 1.331}
{"bond": "C2-C3", "length_angstrom": 1.495}
{"bond": "C3-S4", "length_angstrom": 1.840}
{"bond": "S4-C5", "length_angstrom": 1.745}
{"bond": "C5=C6", "length_angstrom": 1.342}
{"bond": "C6-C7", "length_angstrom": 1.484}
{"bond": "C7-N8", "length_angstrom": 1.362}
{"bond": "C7=O9", "length_angstrom": 1.219}
{"bond": "C3-C10", "length_angstrom": 1.510}
{"bond": "C10=C11", "length_angstrom": 1.336}
{"bond": "C10-C12", "length_angstrom": 1.500}

{"angle": "C1-C2-C3", "value_degrees": 123.4}
{"angle": "C2-C3-S4", "value_degrees": 109.6}
{"angle": "C2-C3-C10", "value_degrees": 115.6}
{"angle": "S4-C3-C10", "value_degrees": 111.5}
{"angle": "C3-S4-C5", "value_degrees": 100.1}
{"angle": "S4-C5-C6", "value_degrees": 127.8}
{"angle": "C5-C6-C7", "value_degrees": 129.7}
{"angle": "C6-C7-N8", "value_degrees": 117.9}
{"angle": "C6-C7-O9", "value_degrees": 120.1}
{"angle": "N8-C7-O9", "value_degrees": 122.1}
{"angle": "C3-C10-C11", "value_degrees": 121.6}
{"angle": "C3-C10-C12", "value_degrees": 116.4}
{"angle": "C11-C10-C12", "value_degrees": 122.0}

## C=C[C@@H](S/C=C\C(N)=O)c1ccc(Cl)cc1

{"bond": "C1=C2", "length_angstrom": 1.332}
{"bond": "C2-C3", "length_angstrom": 1.495}
{"bond": "C3-S4", "length_angstrom": 1.838}
{"bond": "S4-C5", "length_angstrom": 1.746}
{"bond": "C5=C6", "length_angstrom": 1.341}
{"bond": "C6-C7", "length_angstrom": 1.485}
{"bond": "C7-N8", "length_angstrom": 1.362}
{"bond": "C7=O9", "length_angstrom": 1.219}
{"bond": "C3-C10", "length_angstrom": 1.508}
{"bond": "C10:C11", "length_angstrom": 1.392}
{"bond": "C11:C12", "length_angstrom": 1.390}
{"bond": "C12:C13", "length_angstrom": 1.387}
{"bond": "C13-Cl14", "length_angstrom": 1.730}
{"bond": "C13:C15", "length_angstrom": 1.389}
{"bond": "C15:C16", "length_angstrom": 1.388}
{"bond": "C16:C10", "length_angstrom": 1.395}

{"angle": "C1-C2-C3", "value_degrees": 123.2}
{"angle": "C2-C3-S4", "value_degrees": 110.9}
{"angle": "C2-C3-C10", "value_degrees": 112.9}
{"angle": "S4-C3-C10", "value_degrees": 106.5}
{"angle": "C3-S4-C5", "value_degrees": 100.0}
{"angle": "S4-C5-C6", "value_degrees": 127.8}
{"angle": "C5-C6-C7", "value_degrees": 130.0}
{"angle": "C6-C7-N8", "value_degrees": 118.1}
{"angle": "C6-C7-O9", "value_degrees": 119.9}
{"angle": "N8-C7-O9", "value_degrees": 122.0}
{"angle": "C3-C10-C11", "value_degrees": 120.0}
{"angle": "C3-C10-C16", "value_degrees": 121.0}
{"angle": "C11-C10-C16", "value_degrees": 119.0}
{"angle": "C10-C11-C12", "value_degrees": 120.9}